# Computed bond dissociation enthalpies (isolated molecules, 298.15 K, from a machine-learned potential, ±2 kJ/mol)

## C=CCNC=C

| bond | radicals formed | bond dissociation enthalpy (kJ/mol) |
| --- | --- | --- |
| C-H | [CH]=CNCC=C + [H] | 471 |
| C-H | [CH]=CCNC=C + [H] | 466 |
| C-H | C=[C]CNC=C + [H] | 455 |
| C-H | C=[C]NCC=C + [H] | 451 |
| C-N | C=CC[NH] + [CH]=C | 419 |
| C-C | [CH]=C + [CH2]NC=C | 383 |
| N-H | C=CC[N]C=C + [H] | 361 |
| C-H | C=C[CH]NC=C + [H] | 325 |
| C-N | [CH2]C=C + C=C[NH] | 240 |

## CCCC(N)(N)C#N

| bond | radicals formed | bond dissociation enthalpy (kJ/mol) |
| --- | --- | --- |
| C-C | CCC[C](N)N + [C]#N | 462 |
| N-H | CCCC([NH])(N)C#N + [H] | 430 |
| C-H | [CH2]CCC(N)(N)C#N + [H] | 425 |
| C-H | CC[CH]C(N)(N)C#N + [H] | 421 |
| C-H | C[CH]CC(N)(N)C#N + [H] | 411 |
| C-C | [CH2]C + [CH2]C(N)(N)C#N | 377 |
| C-C | [CH3] + [CH2]CC(N)(N)C#N | 372 |
| C-C | [CH2]CC + N#C[C](N)N | 304 |
| C-N | CCC[C](N)C#N + [NH2] | 304 |

## C#CCc1cc([Si](C)(C)C)[nH]n1

| bond | radicals formed | bond dissociation enthalpy (kJ/mol) |
| --- | --- | --- |
| C-H | [C]#CCc1cc([Si](C)(C)C)[nH]n1 + [H] | 558 |
| C-H | C#CCc1[c]c([Si](C)(C)C)[nH]n1 + [H] | 503 |
| C-C | [C]#C + [CH2]c1cc([Si](C)(C)C)[nH]n1 | 478 |
| C-Si | C#CCc1c[c][nH]n1 + C[Si](C)C | 472 |
| N-H | C#CCC1=N[N]C([Si](C)(C)C)=C1 + [H] | 443 |
| C-H | C#CCc1cc([Si]([CH2])(C)C)[nH]n1 + [H] | 422 |
| C-C | C#C[CH2] + C[Si](C)(C)c1c[c]n[nH]1 | 405 |
| C-Si | C#CCc1cc([Si](C)C)[nH]n1 + [CH3] | 384 |
| C-H | C#C[CH]c1cc([Si](C)(C)C)[nH]n1 + [H] | 338 |

## FC=CC=Cc1ccc(Cl)cc1

| bond | radicals formed | bond dissociation enthalpy (kJ/mol) |
| --- | --- | --- |
| C-F | [F] + [CH]=CC=Cc1ccc(Cl)cc1 | 521 |
| C-C | [CH]=CF + [CH]=Cc1ccc(Cl)cc1 | 504 |
| C-C | [CH]=CC=CF + Clc1cc[c]cc1 | 497 |
| C-H | FC=CC=Cc1c[c]c(Cl)cc1 + [H] | 478 |
| C-H | F[C]=CC=Cc1ccc(Cl)cc1 + [H] | 476 |
| C-H | FC=CC=Cc1[c]cc(Cl)cc1 + [H] | 472 |
| C-H | FC=CC=[C]c1ccc(Cl)cc1 + [H] | 441 |
| C-H | FC=C[C]=Cc1ccc(Cl)cc1 + [H] | 434 |
| C-H | FC=[C]C=Cc1ccc(Cl)cc1 + [H] | 425 |
| C-Cl | FC=CC=Cc1cc[c]cc1 + [Cl] | 407 |